## Calculated effects of one substituent (isolated molecules, 298.15 K, ±0.5 kcal/mol)

### Bond dissociation enthalpy

substituent,molecule,product,bond dissociation enthalpy (kcal/mol)
2-oxopropyl,CC(=O)CCC(=N)OCOC(F)(F)F,CC(=O)CCC(=N)[O] + [CH2]OC(F)(F)F,81.7
fluoro,N=C(CF)OCOC(F)(F)F,N=C([O])CF + [CH2]OC(F)(F)F,80.3
carbamoyl,N=C(CC(N)=O)OCOC(F)(F)F,N=C([O])CC(N)=O + [CH2]OC(F)(F)F,82.9
trifluoromethyl,N=C(CC(F)(F)F)OCOC(F)(F)F,N=C([O])CC(F)(F)F + [CH2]OC(F)(F)F,82.6
4-pyridyl,N=C(Cc1ccncc1)OCOC(F)(F)F,N=C([O])Cc1ccncc1 + [CH2]OC(F)(F)F,83.1
ethyl,CCCC(=N)OCOC(F)(F)F,CCCC(=N)[O] + [CH2]OC(F)(F)F,81.8
chloro,N=C(CCl)OCOC(F)(F)F,N=C([O])CCl + [CH2]OC(F)(F)F,84.1
difluoromethyl,N=C(CC(F)F)OCOC(F)(F)F,N=C([O])CC(F)F + [CH2]OC(F)(F)F,82.3
H,CC(=N)OCOC(F)(F)F,CC(=N)[O] + [CH2]OC(F)(F)F,81.6

substituent,molecule,product,bond dissociation enthalpy (kcal/mol)
ethynyl,C#CC(O)C(=O)OCNC(C)=O,C#C[CH]O + CC(=O)NCO[C]=O,76.1
methyl,CC(=O)NCOC(=O)C(C)O,CC(=O)NCO[C]=O + C[CH]O,90.8
isopropyl,CC(=O)NCOC(=O)C(O)C(C)C,CC(=O)NCO[C]=O + CC(C)[CH]O,92.1
methylthio,CSC(O)C(=O)OCNC(C)=O,CS[CH]O + CC(=O)NCO[C]=O,85.2
acetoxy,CC(=O)NCOC(=O)C(O)OC(C)=O,CC(=O)NCO[C]=O + CC(=O)O[CH]O,89.2
formyl,CC(=O)NCOC(=O)C(O)C=O,CC(=O)NCO[C]=O + O=C[CH]O,69.6
methylsulfonyl,CC(=O)NCOC(=O)C(O)S(C)(=O)=O,CC(=O)NCO[C]=O + CS(=O)(=O)[CH]O,85.2
cyano,CC(=O)NCOC(=O)C(O)C#N,CC(=O)NCO[C]=O + N#C[CH]O,77.9
ethyl,CCC(O)C(=O)OCNC(C)=O,CC[CH]O + CC(=O)NCO[C]=O,91.5
methoxy,COC(O)C(=O)OCNC(C)=O,CO[CH]O + CC(=O)NCO[C]=O,89.3
acetamido,CC(=O)NCOC(=O)C(O)NC(C)=O,CC(=O)NCO[C]=O + CC(=O)N[CH]O,85.5
methoxycarbonyl,COC(=O)C(O)C(=O)OCNC(C)=O,COC(=O)[CH]O + CC(=O)NCO[C]=O,76.3
nitro,CC(=O)NCOC(=O)C(O)[N+](=O)[O-],CC(=O)NCO[C]=O + O=[N+]([O-])[CH]O,76.3
phenyl,CC(=O)NCOC(=O)C(O)c1ccccc1,CC(=O)NCO[C]=O + O[CH]c1ccccc1,79.9
hydroxy,CC(=O)NCOC(=O)C(O)O,CC(=O)NCO[C]=O + O[CH]O,90.9
mercapto,CC(=O)NCOC(=O)C(O)S,CC(=O)NCO[C]=O + O[CH]S,85.0
carbamoyl,CC(=O)NCOC(=O)C(O)C(N)=O,CC(=O)NCO[C]=O + NC(=O)[CH]O,80.0
acetyl,CC(=O)NCOC(=O)C(O)C(C)=O,CC(=O)NCO[C]=O + CC(=O)[CH]O,71.6
trifluoromethyl,CC(=O)NCOC(=O)C(O)C(F)(F)F,CC(=O)NCO[C]=O + O[CH]C(F)(F)F,87.4
bromo,CC(=O)NCOC(=O)C(O)Br,CC(=O)NCO[C]=O + O[CH]Br,89.2
aminomethyl,CC(=O)NCOC(=O)C(O)CN,CC(=O)NCO[C]=O + NC[CH]O,88.0
carboxy,CC(=O)NCOC(=O)C(O)C(=O)O,CC(=O)NCO[C]=O + O=C(O)[CH]O,74.2
chloro,CC(=O)NCOC(=O)C(O)Cl,CC(=O)NCO[C]=O + O[CH]Cl,88.1
hydroxymethyl,CC(=O)NCOC(=O)C(O)CO,CC(=O)NCO[C]=O + O[CH]CO,90.7
amino,CC(=O)NCOC(=O)C(N)O,CC(=O)NCO[C]=O + N[CH]O,87.7
dimethylamino,CC(=O)NCOC(=O)C(O)N(C)C,CC(=O)NCO[C]=O + CN(C)[CH]O,87.5
vinyl,C=CC(O)C(=O)OCNC(C)=O,C=C[CH]O + CC(=O)NCO[C]=O,75.2
tert-butyl,CC(=O)NCOC(=O)C(O)C(C)(C)C,CC(=O)NCO[C]=O + CC(C)(C)[CH]O,90.5
benzyl,CC(=O)NCOC(=O)C(O)Cc1ccccc1,CC(=O)NCO[C]=O + O[CH]Cc1ccccc1,91.4
H,CC(=O)NCOC(=O)CO,CC(=O)NCO[C]=O + [CH2]O,91.3
fluoro,CC(=O)NCOC(=O)C(O)F,CC(=O)NCO[C]=O + O[CH]F,90.5
cyclopropyl,CC(=O)NCOC(=O)C(O)C1CC1,CC(=O)NCO[C]=O + O[CH]C1CC1,89.8

### Proton affinity

substituent,molecule,product,proton affinity (kcal/mol)
chloro,O=C(CCl)OCBr,[OH+]=C(CCl)OCBr,189.3
fluoro,O=C(CF)OCBr,[OH+]=C(CF)OCBr,187.4
ethyl,CCCC(=O)OCBr,CCCC(=[OH+])OCBr,193.1
trimethylsilyl,C[Si](C)(C)CC(=O)OCBr,C[Si](C)(C)CC(=[OH+])OCBr,200.9
methylthio,CSCC(=O)OCBr,CSCC(=[OH+])OCBr,197.2
methoxymethyl,COCCC(=O)OCBr,COCCC(=[OH+])OCBr,206.4
vinyl,C=CCC(=O)OCBr,C=CCC(=[OH+])OCBr,197.3
cyclopropyl,O=C(CC1CC1)OCBr,[OH+]=C(CC1CC1)OCBr,198.3
4-pyridyl,O=C(Cc1ccncc1)OCBr,[OH+]=C(Cc1ccncc1)OCBr,193.1
H,CC(=O)OCBr,CC(=[OH+])OCBr,191.6
methylsulfonyl,CS(=O)(=O)CC(=O)OCBr,CS(=O)(=O)CC(=[OH+])OCBr,194.4
trifluoromethyl,O=C(CC(F)(F)F)OCBr,[OH+]=C(CC(F)(F)F)OCBr,184.8
hydroxy,O=C(CO)OCBr,OCC(=[OH+])OCBr,192.9
cyano,N#CCC(=O)OCBr,N#CCC(=[OH+])OCBr,181.6
benzyl,O=C(CCc1ccccc1)OCBr,[OH+]=C(CCc1ccccc1)OCBr,201.3
acetoxy,CC(=O)OCC(=O)OCBr,CC(=O)OCC(=[OH+])OCBr,198.3
acetyl,CC(=O)CC(=O)OCBr,CC(=O)CC(=[OH+])OCBr,203.9
carboxy,O=C(O)CC(=O)OCBr,O=C(O)CC(=[OH+])OCBr,200.3
formyl,O=CCC(=O)OCBr,O=CCC(=[OH+])OCBr,197.8
methoxycarbonyl,COC(=O)CC(=O)OCBr,COC(=O)CC(=[OH+])OCBr,205.0
hydroxymethyl,O=C(CCO)OCBr,OCCC(=[OH+])OCBr,201.7
bromo,O=C(CBr)OCBr,[OH+]=C(CBr)OCBr,189.4
nitro,O=C(C[N+](=O)[O-])OCBr,O=[N+]([O-])CC(=[OH+])OCBr,187.1
methylperoxy,COOCC(=O)OCBr,COOCC(=[OH+])OCBr,198.7
ethynyl,C#CCC(=O)OCBr,C#CCC(=[OH+])OCBr,193.8
tert-butyl,CC(C)(C)CC(=O)OCBr,CC(C)(C)CC(=[OH+])OCBr,195.9
phenyl,O=C(Cc1ccccc1)OCBr,[OH+]=C(Cc1ccccc1)OCBr,199.2
methyl,CCC(=O)OCBr,CCC(=[OH+])OCBr,193.2
mercapto,O=C(CS)OCBr,[OH+]=C(CS)OCBr,188.9
amino,NCC(=O)OCBr,NCC(=[OH+])OCBr,202.4
isopropyl,CC(C)CC(=O)OCBr,CC(C)CC(=[OH+])OCBr,194.4
methoxy,COCC(=O)OCBr,COCC(=[OH+])OCBr,198.4